Geometry and vibrations of Fc1ccc([C@@H]2CC[C@H](S)CC2)cc1, C12H15FS, computed (gas phase, Å, at the energy minimum):

29
Fc1ccc([C@@H]2CC[C@H](S)CC2)cc1 C12H15FS
F 4.36 -2.93 1.39
C 3.31 -2.13 1.14
C 3.16 -0.98 1.89
C 2.07 -0.15 1.63
C 1.15 -0.47 0.64
C -0.03 0.44 0.37
C -1.37 -0.27 0.60
C -2.54 0.67 0.36
C -2.51 1.30 -1.03
S -2.89 -0.01 -2.25
C -1.16 1.97 -1.28
C 0.01 1.03 -1.04
C 1.34 -1.64 -0.10
C 2.42 -2.47 0.14
H 3.88 -0.74 2.66
H 1.94 0.75 2.21
H 0.03 1.27 1.08
H -1.40 -0.67 1.62
H -1.43 -1.13 -0.07
H -2.50 1.48 1.09
H -3.49 0.15 0.51
H -3.31 2.04 -1.10
H -2.97 0.81 -3.31
H -1.13 2.37 -2.30
H -1.09 2.82 -0.60
H -0.02 0.22 -1.77
H 0.95 1.56 -1.19
H 0.64 -1.90 -0.88
H 2.58 -3.38 -0.42

Frequencies (harmonic, cm-1): 35, 49, 75, 146, 170, 194, 210, 231, 298, 330, 364, 404, 409, 424, 459, 473, 538, 543, 591, 645, 704, 735, 791, 795, 825, 830, 846, 861, 888, 914, 938, 949, 959, 977, 1020, 1034, 1053, 1092, 1098, 1104, 1116, 1177, 1179, 1207, 1211, 1241, 1264, 1274, 1305, 1314, 1324, 1329, 1349, 1359, 1374, 1384, 1391, 1404, 1452, 1481, 1488, 1492, 1501, 1552, 1642, 1658, 2704, 3001, 3010, 3023, 3035, 3040, 3073, 3077, 3081, 3085, 3088, 3177, 3179, 3213, 3214
Zero-point energy: 152.2 kcal/mol
Entropy at 298.15 K (vibrations below 60 cm^-1 counted as 60): 468.8 J/(mol K)
Rotational constants (GHz): 1.633, 0.265, 0.251